Isomers (computed, gas phase, 298.15 K, machine-learned potential, ±0.4 kcal/mol)

C17H29FN2O2S:

{"isomer": "C=C[C@]12CCCS[C@@H]1[C@](OC)(C(=O)NC(C)(C)CF)CNCC2", "relative_enthalpy_kcal_per_mol": 0.0}
{"isomer": "C=C[C@]12CCCS[C@@H]1[C@@](OC)(C(=O)NC(C)(C)CF)CNCC2", "relative_enthalpy_kcal_per_mol": 0.1}
{"isomer": "C=C[C@]12CCCS[C@H]1[C@](OC)(C(=O)NC(C)(C)CF)CNCC2", "relative_enthalpy_kcal_per_mol": 2.5}
{"isomer": "C=C[C@]12CCCS[C@H]1[C@@](OC)(C(=O)NC(C)(C)CF)CNCC2", "relative_enthalpy_kcal_per_mol": 3.0}

C5H7BF2O2:

{"isomer": "C=C(/C=C/B(O)O)C(F)F", "relative_enthalpy_kcal_per_mol": 0.0}
{"isomer": "C=C(/C=C/C(F)F)B(O)O", "relative_enthalpy_kcal_per_mol": 0.9}
{"isomer": "OB(O)CC=C=CC(F)F", "relative_enthalpy_kcal_per_mol": 13.8}